# Reaction thermochemistry (computed, isolated molecules, 298.15 K, ±0.6 kcal/mol)

reaction	heat of reaction (kcal/mol)	ΔG (kcal/mol)	log10 K
C=CC(=C)C (isoprene) + Cl (hydrogen chloride) ⇌ C=CC(C)(C)Cl	-12.8	-1.9	1.4
O=C1CC(F)CCN1F + ClCl (chlorine) ⇌ O=C1C(Cl)C(F)CCN1F + Cl (hydrogen chloride)	-24.6	-24.0	17.6
C[Si](C)(C)C1CCO1 + ClCl (chlorine) ⇌ C[Si](C)(C)C1(Cl)CCO1 + Cl (hydrogen chloride)	-37.0	-36.1	26.4
CNC(=O)C(N)N + C (methane) ⇌ CC(N)N + CNC=O	10.6	8.2	-6.0
CC(C)(N)CC(=O)O + ClCl (chlorine) ⇌ CC(C)(N)C(Cl)C(=O)O + Cl (hydrogen chloride)	-27.3	-26.5	19.4
C#CC=CP + O (water) ⇌ C#CC(O)CP	-6.0	5.1	-3.8
COCCSCC1CO1 + C (methane) ⇌ CCOC + CSCC1CO1	2.3	-0.1	0.1
CNC(=O)C(N)[SiH3] + ClCl (chlorine) ⇌ CNC(=O)C(N)([SiH3])Cl + Cl (hydrogen chloride)	-30.2	-29.1	21.3